Calculated conformers (gas phase, atoms numbered as in the SMILES, hydrogens last, ±0.1 kcal/mol)

C#CCc1nsnc1COCC

conformer: shape, energy above the lowest (kcal/mol)
1: C2-C3-C4-N5 -126°; N7-C8-C9-O10 -134°; C8-C9-O10-C11 -169°; C9-O10-C11-C12 178°, 0.00
2: C2-C3-C4-N5 -114°; N7-C8-C9-O10 -118°; C8-C9-O10-C11 71°; C9-O10-C11-C12 179°, 0.39
3: C2-C3-C4-N5 82°; N7-C8-C9-O10 -134°; C8-C9-O10-C11 69°; C9-O10-C11-C12 175°, 0.78

C[Si](C)(C)NC(=S)NCO

1: C1-Si2-N5-C6 -64°; Si2-N5-C6-S7 2°; N5-C6-N8-C9 176°; C6-N8-C9-O10 -69°; N8-C9-O10-H24 70°, 0.00
2: C1-Si2-N5-C6 -64°; Si2-N5-C6-S7 3°; N5-C6-N8-C9 20°; C6-N8-C9-O10 -74°; N8-C9-O10-H24 -55°; hydrogen bond N5-H···O10 2.15 Å, 1.76
3: C1-Si2-N5-C6 -180°; Si2-N5-C6-S7 -2°; N5-C6-N8-C9 -17°; C6-N8-C9-O10 75°; N8-C9-O10-H24 -178°; hydrogen bond N5-H···O10 2.17 Å, 4.31

CS[C@H]1CC(=O)N(c2ccccc2)C1

1: C1-S2-C3-C4 -59°; C5-N7-C8-C9 17°, 0.00
2: C1-S2-C3-C4 179°; C5-N7-C8-C9 -23°, 0.16
3: C1-S2-C3-C4 69°; C5-N7-C8-C9 160°, 0.19
4: C1-S2-C3-C4 177°; C5-N7-C8-C9 21°, 0.54
5: C1-S2-C3-C4 69°; C5-N7-C8-C9 -161°, 0.60